Enthalpies of isomers of C6H10N2O2 (calculated, isolated molecules, 298.15 K, ±1.9 kJ/mol)

| isomer | enthalpy above the lowest of these (kJ/mol) |
| --- | --- |
| CN(C)c1cc(CO)on1 | 244 |
| COC[C@](N)(C#N)CC=O | 173 |
| N#C[C@](N)(CC=O)CCO | 131 |
| N#CCCOC(=N)CCO | 114 |
| CC(=O)NC[C@H](O)CC#N | 17 |
| CC(=O)NC/C=C\C(N)=O | 0 |